Computed reaction enthalpies from bond strengths (gas phase, 298.15 K, bond dissociation enthalpies in kJ/mol, ±2 kJ/mol)

CC(C)N1C=CC=CC1 + hydrogen sulfide, S → CC(C)S + C1=CCNC=C1: ΔH 4.7 kJ/mol
  broken: C-N in CC(C)N1C=CC=CC1 251.1, S-H in hydrogen sulfide, S 380.5
  formed: C-S in CC(C)S 308.3, N-H in C1=CCNC=C1 318.6

CON1C=CC=CC1 + chlorine, ClCl → hydrogen chloride, Cl + ClCON1C=CC=CC1: ΔH -132.6 kJ/mol
  broken: H-C in CON1C=CC=CC1 406.6, Cl-Cl in chlorine, ClCl 242.0
  formed: H-Cl in hydrogen chloride, Cl 431.1, C-Cl in ClCON1C=CC=CC1 350.1